Calculated isomers (isolated molecules, 298.15 K):

C14H25BO4 (±0.3 kcal/mol):

| isomer | relative enthalpy (kcal/mol) |
| --- | --- |
| O=C(OC1CCCCCC1)[C@H]1CCCC[C@H]1B(O)O | 0.0 |
| O=C(OC1CCCCCC1)[C@H]1CCCC[C@@H]1B(O)O | 2.3 |

C7H8F3NO3 (±0.6 kcal/mol):

| isomer | relative enthalpy (kcal/mol) |
| --- | --- |
| CC(=O)N[C@H]1C[C@H](C(F)(F)F)C(=O)O1 | 0.0 |
| CC(=O)N[C@H]1C[C@H](C(F)(F)F)OC1=O | 2.9 |

C7H13NO2 (±0.5 kcal/mol):

| isomer | relative enthalpy (kcal/mol) |
| --- | --- |
| CC(=O)C/C(O)=C/N(C)C | 0.0 |
| CON1CCC(C=O)CC1 | 27.7 |

C5H13NOS2 (±0.4 kcal/mol):

| isomer | relative enthalpy (kcal/mol) |
| --- | --- |
| CS[C@H](CN)C[S@](C)=O | 0.0 |
| CSC[C@H](CN)[S@](C)=O | 1.1 |

C11H14O4 (±0.7 kcal/mol):

| isomer | relative enthalpy (kcal/mol) |
| --- | --- |
| O=C(OCCc1ccccc1)[C@H](O)CO | 0.0 |
| O=C(O)COCOCCc1ccccc1 | 6.6 |
| COc1ccc(COCCC(=O)O)cc1 | 9.8 |
| COC(=O)COCOCc1ccccc1 | 19.7 |
| COC(=O)COCc1ccc(OC)cc1 | 23.0 |
| CC(=O)COCOCOc1ccccc1 | 28.4 |
| COc1ccc(COCOCC=O)cc1 | 40.4 |
| c1ccc(OCOCOC[C@H]2CO2)cc1 | 57.2 |

C11H14O (±0.5 kcal/mol):

| isomer | relative enthalpy (kcal/mol) |
| --- | --- |
| OC1CCc2ccccc2CC1 | 0.0 |
| CCc1cccc(CC(C)=O)c1 | 1.0 |
| O[C@H]1CCC[C@H]1c1ccccc1 | 4.4 |
| CC/C=C(\O)Cc1ccccc1 | 14.2 |
| CC/C=C/c1cccc(OC)c1 | 24.3 |
| CCO/C=C/Cc1ccccc1 | 25.6 |
| CC[C@H]1O[C@@H]1Cc1ccccc1 | 27.7 |
| C=CCCc1cccc(OC)c1 | 28.4 |
| C=CCOCCc1ccccc1 | 30.9 |
| C=CC/C=C/C=C/C=C/C(C)=O | 49.4 |
| C=C(C)/C=C/C=C\C=C\[C@H]1CO1 | 73.5 |
| C=CC\C=C/C=C/C=C/[C@H]1CO1 | 81.3 |

C12H22N2S (±0.2 kcal/mol):

| isomer | relative enthalpy (kcal/mol) |
| --- | --- |
| N[C@H]1CCNC[C@H]1/C=C/C1CCSCC1 | 0.0 |
| N[C@H]1CCNC[C@@H]1/C=C/C1CCSCC1 | 1.9 |
| N[C@H]1CCNC[C@H]1/C=C\C1CCSCC1 | 2.5 |
| N[C@H]1CCNC[C@@H]1/C=C\C1CCSCC1 | 2.6 |

C7H12O4 (±0.5 kcal/mol):

| isomer | relative enthalpy (kcal/mol) |
| --- | --- |
| CC(=O)C[C@H](CO)CC(=O)O | 0.0 |
| CC(=O)[C@H](CO)CCC(=O)O | 0.6 |